Computed reaction energies (isolated molecules, 298.15 K, machine-learned potential, ±2 kJ/mol):

reaction: type; reaction enthalpy (kJ/mol)
- CC(=O)ONC(N)=O + O (water) -> CC(=O)ON + NC(=O)O: hydrolysis of the C(=O)-N bond; -5
- CC(=O)ONC(N)=O + C (methane) -> CC (ethane) + NC(=O)NOC=O: exchange of groups with methane; 45
- CC(=O)ONC(N)=O + O (water) -> CC(=O)ONC(=O)O + N (ammonia): hydrolysis of the C(=O)-N bond; 9
- CC(=O)ONC(N)=O + ClCl (chlorine) -> NC(=O)NOC(=O)CCl + Cl (hydrogen chloride): chlorination of a saturated carbon; -94
- N#CC1CC(=O)OC1=O + C (methane) -> C#N (hydrogen cyanide) + CC1CC(=O)OC1=O: exchange of groups with methane; 2
- N#CC1CC(=O)OC1=O + ClCl (chlorine) -> N#CC1(Cl)CC(=O)OC1=O + Cl (hydrogen chloride): chlorination of a saturated carbon; -87
- N#CC1CC(=O)OC1=O + ClCl (chlorine) -> N#CC1C(=O)OC(=O)C1Cl + Cl (hydrogen chloride): chlorination of a saturated carbon; -92
- N#CC1CC(=O)OC1=O + O (water) -> NC(=O)C1CC(=O)OC1=O: addition of water to the C≡N bond; -111
- N#Cc1c[nH]cn1 + ClCl (chlorine) -> N#Cc1c[nH]c(Cl)n1 + Cl (hydrogen chloride): chlorination of the aromatic ring; -109
- N#Cc1c[nH]cn1 + ClCl (chlorine) -> N#Cc1nc[nH]c1Cl + Cl (hydrogen chloride): chlorination of the aromatic ring; -102
- N#Cc1c[nH]cn1 + O[N+](=O)[O-] (nitric acid) -> N#Cc1c[nH]c([N+](=O)[O-])n1 + O (water): nitration of the aromatic ring with nitric acid; -97
- N#Cc1c[nH]cn1 + O (water) -> NC(=O)c1c[nH]cn1: addition of water to the C≡N bond; -97
- N#Cc1c[nH]cn1 + O[N+](=O)[O-] (nitric acid) -> N#Cc1nc[nH]c1[N+](=O)[O-] + O (water): nitration of the aromatic ring with nitric acid; -94
- N#Cc1c[nH]cn1 + C (methane) -> C#N (hydrogen cyanide) + Cc1c[nH]cn1: exchange of groups with methane; 29
- NC(=O)CC(=O)Cl + C (methane) -> CCC(=O)Cl + NC=O (formamide): exchange of groups with methane; 25
- NC(=O)CC(=O)Cl + O (water) -> NC(=O)CC(=O)O + Cl (hydrogen chloride): hydrolysis of the acyl chloride; -46
- NC(=O)CC(=O)Cl + O (water) -> N (ammonia) + O=C(O)CC(=O)Cl: hydrolysis of the C(=O)-N bond; 16
- NC(=O)CC(=O)Cl + ClCl (chlorine) -> NC(=O)C(Cl)C(=O)Cl + Cl (hydrogen chloride): chlorination of a saturated carbon; -93
- NC(=O)CC(=O)Cl + C (methane) -> CCC(N)=O + O=CCl: exchange of groups with methane; 38
- NCCC=NCN + [H][H] (hydrogen) -> NCCCNCN: hydrogenation of the C=N bond; -75
- NCCC=NCN + ClCl (chlorine) -> NCCC=NC(N)Cl + Cl (hydrogen chloride): chlorination of a saturated carbon; -143
- NCCC=NCN + C (methane) -> C=NCN + CCCN: exchange of groups with methane; 41
- NCCC=NCN + C (methane) -> CCC=NCN + CN (methylamine): exchange of groups with methane; 26
- NCCC=NCN + ClCl (chlorine) -> NCN=CC(Cl)CN + Cl (hydrogen chloride): chlorination of a saturated carbon; -124
- NC(=O)c1cnccn1 + O (water) -> N (ammonia) + O=C(O)c1cnccn1: hydrolysis of the C(=O)-N bond; 18
- NC(=O)c1cnccn1 + O[N+](=O)[O-] (nitric acid) -> NC(=O)c1cncc([N+](=O)[O-])n1 + O (water): nitration of the aromatic ring with nitric acid; -108
- NC(=O)c1cnccn1 + ClCl (chlorine) -> NC(=O)c1nccnc1Cl + Cl (hydrogen chloride): chlorination of the aromatic ring; -100
- NC(=O)c1cnccn1 + O[N+](=O)[O-] (nitric acid) -> NC(=O)c1nccnc1[N+](=O)[O-] + O (water): nitration of the aromatic ring with nitric acid; -85
- NC(=O)c1cnccn1 + ClCl (chlorine) -> NC(=O)c1cnc(Cl)cn1 + Cl (hydrogen chloride): chlorination of the aromatic ring; -124
- CCCC(O)(C#N)OC + C (methane) -> CCC (propane) + COC(C)(O)C#N: exchange of groups with methane; 13
- CCCC(O)(C#N)OC + O (water) -> CCCC(O)(OC)C(N)=O: addition of water to the C≡N bond; -101
- CCCC(O)(C#N)OC + ClCl (chlorine) -> COC(O)(C#N)CCCCl + Cl (hydrogen chloride): chlorination of a saturated carbon; -120
- CCCC(O)(C#N)OC -> CCC=C(C#N)OC + O (water): loss of water; 51
- CCCC(O)(C#N)OC + C (methane) -> CC#N (acetonitrile) + CCCC(O)OC: exchange of groups with methane; -6
- CCCC(O)(C#N)OC + ClCl (chlorine) -> COC(O)(C#N)CC(C)Cl + Cl (hydrogen chloride): chlorination of a saturated carbon; -127
- Fc1ccncc1Cl + O[N+](=O)[O-] (nitric acid) -> O=[N+]([O-])c1nccc(F)c1Cl + O (water): nitration of the aromatic ring with nitric acid; -93
- Fc1ccncc1Cl + ClCl (chlorine) -> Fc1c(Cl)cncc1Cl + Cl (hydrogen chloride): chlorination of the aromatic ring; -106
- Fc1ccncc1Cl + O[N+](=O)[O-] (nitric acid) -> O=[N+]([O-])c1cncc(Cl)c1F + O (water): nitration of the aromatic ring with nitric acid; -84
- Fc1ccncc1Cl + ClCl (chlorine) -> Fc1cc(Cl)ncc1Cl + Cl (hydrogen chloride): chlorination of the aromatic ring; -123
- CSc1nnns1 + OO (hydrogen peroxide) -> CS(=O)c1nnns1 + O (water): oxidation of the sulfur atom with hydrogen peroxide; -185
- CSc1nnns1 + ClCl (chlorine) -> ClCSc1nnns1 + Cl (hydrogen chloride): chlorination of a saturated carbon; -100
- C#Cc1nc(F)cs1 + ClCl (chlorine) -> C#Cc1nc(F)c(Cl)s1 + Cl (hydrogen chloride): chlorination of the aromatic ring; -94
- C#Cc1nc(F)cs1 + O[N+](=O)[O-] (nitric acid) -> C#Cc1nc(F)c([N+](=O)[O-])s1 + O (water): nitration of the aromatic ring with nitric acid; -83
- C#Cc1nc(F)cs1 + [H][H] (hydrogen) -> C=Cc1nc(F)cs1: hydrogenation of the C#C bond to C=C; -189
- O=C(O)c1nc(O)ns1 -> Oc1ncsn1 + O=C=O (carbon dioxide): loss of carbon dioxide; -33
- O=C(O)c1nc(O)ns1 + CO (methanol) -> COC(=O)c1nc(O)ns1 + O (water): esterification with methanol; -18
- O=C(O)c1nc(O)ns1 + CN (methylamine) -> CNC(=O)c1nc(O)ns1 + O (water): condensation of the acid with methylamine; -52
- C=CC1NC1C=O + NO (hydroxylamine) -> C=CC1NC1C=NO + O (water): oxime formation; -48
- C=CC1NC1C=O + C#N (hydrogen cyanide) -> C=CC1NC1C(O)C#N: addition of hydrogen cyanide to the carbonyl group; -49
- C=CC1NC1C=O + BrBr (bromine) -> O=CC1NC1C(Br)CBr: addition of bromine to the C=C bond; -119
- C=CC1NC1C=O + O (water) -> C=CC1NC1C(O)O: hydration of the carbonyl group; -25
- C=CC1NC1C=O + ClCl (chlorine) -> C=CC1(Cl)NC1C=O + Cl (hydrogen chloride): chlorination of a saturated carbon; -113
- C=CC1NC1C=O + [H][H] (hydrogen) -> CCC1NC1C=O: hydrogenation of the C=C bond; -127
- C=CC1NC1C=O + O (water) -> CC(O)C1NC1C=O: addition of water to the C=C bond; -61
- C=CC1NC1C=O + Cl (hydrogen chloride) -> O=CC1NC1CCCl: addition of hydrogen chloride to the C=C bond; -62